**Reaction enthalpies from bond strengths (calculated, isolated molecules, 298.15 K, bond dissociation enthalpies in kJ/mol, from a machine-learned potential, ±2 kJ/mol)**

N#Cc1coc(C2CC2)n1 + BrBr (bromine) -> BrC1CC1 (bromocyclopropane) + N#Cc1coc(Br)n1: ΔH 38.9 kJ/mol
  broken: C-C in N#Cc1coc(C2CC2)n1 523.9, Br-Br in BrBr (bromine) 192.5
  formed: C-Br in BrC1CC1 (bromocyclopropane) 324.3, C-Br in N#Cc1coc(Br)n1 353.2